## Calculated bonds broken and formed (gas phase, 298.15 K, bond dissociation enthalpies in kJ/mol, from a machine-learned potential, ±2 kJ/mol)

C=CS(=O)(=O)CCN + hydrogen peroxide (OO) -> C=CS(=O)(=O)CCO + hydroxylamine (NO); broken C-N in C=CS(=O)(=O)CCN 358.8, O-O in hydrogen peroxide (OO) 209.5; formed C-O in C=CS(=O)(=O)CCO 398.7, N-O in hydroxylamine (NO) 265.9; ΔH 568.3 - 664.6 = -96.3 kJ/mol